Calculated effects of one substituent (isolated molecules, 298.15 K, machine-learned potential, ±2 kJ/mol)

**Bond dissociation enthalpy**

substituent: molecule; product; bond dissociation enthalpy (kJ/mol)
- acetoxy: CC(=O)OCOC(=O)CC(N)=O; CC(=O)OC[O] + NC(=O)C[C]=O; 407
- formyl: NC(=O)CC(=O)OCC=O; NC(=O)C[C]=O + [O]CC=O; 426
- benzyl: NC(=O)CC(=O)OCCc1ccccc1; NC(=O)C[C]=O + [O]CCc1ccccc1; 430
- dimethylamino: CN(C)COC(=O)CC(N)=O; CN(C)C[O] + NC(=O)C[C]=O; 424
- acetyl: CC(=O)COC(=O)CC(N)=O; CC(=O)C[O] + NC(=O)C[C]=O; 425
- amino: NCOC(=O)CC(N)=O; NC[O] + NC(=O)C[C]=O; 422
- acetamido: CC(=O)NCOC(=O)CC(N)=O; CC(=O)NC[O] + NC(=O)C[C]=O; 425
- chloro: NC(=O)CC(=O)OCCl; NC(=O)C[C]=O + [O]CCl; 407
- bromo: NC(=O)CC(=O)OCBr; NC(=O)C[C]=O + [O]CBr; 406
- vinyl: C=CCOC(=O)CC(N)=O; C=CC[O] + NC(=O)C[C]=O; 424
- phenyl: NC(=O)CC(=O)OCc1ccccc1; NC(=O)C[C]=O + [O]Cc1ccccc1; 424
- hydroxy: NC(=O)CC(=O)OCO; NC(=O)C[C]=O + [O]CO; 417

- hydroxymethyl: C#CCCc1cccc(CO)c1; C#CC[CH]c1cccc(CO)c1 + [H]; 372
- nitro: C#CCCc1cccc([N+](=O)[O-])c1; C#CC[CH]c1cccc([N+](=O)[O-])c1 + [H]; 375
- bromo: C#CCCc1cccc(Br)c1; C#CC[CH]c1cccc(Br)c1 + [H]; 376
- methylthio: C#CCCc1cccc(SC)c1; C#CC[CH]c1cccc(SC)c1 + [H]; 375
- isopropyl: C#CCCc1cccc(C(C)C)c1; C#CC[CH]c1cccc(C(C)C)c1 + [H]; 374
- ethynyl: C#CCCc1cccc(C#C)c1; C#CC[CH]c1cccc(C#C)c1 + [H]; 375
- hydroxy: C#CCCc1cccc(O)c1; C#CC[CH]c1cccc(O)c1 + [H]; 372
- mercapto: C#CCCc1cccc(S)c1; C#CC[CH]c1cccc(S)c1 + [H]; 376
- methoxy: C#CCCc1cccc(OC)c1; C#CC[CH]c1cccc(OC)c1 + [H]; 372
- carboxy: C#CCCc1cccc(C(=O)O)c1; C#CC[CH]c1cccc(C(=O)O)c1 + [H]; 375
- dimethylamino: C#CCCc1cccc(N(C)C)c1; C#CC[CH]c1cccc(N(C)C)c1 + [H]; 374
- vinyl: C#CCCc1cccc(C=C)c1; C#CC[CH]c1cccc(C=C)c1 + [H]; 375

**Deprotonation enthalpy**

substituent: molecule; product; deprotonation enthalpy (kJ/mol)
- hydroxymethyl: CS(=O)COC(=S)CCO; CS(=O)[CH-]OC(=S)CCO; 1510
- 4-(trifluoromethyl)phenyl: CS(=O)COC(=S)Cc1ccc(C(F)(F)F)cc1; CS(=O)[CH-]OC(=S)Cc1ccc(C(F)(F)F)cc1; 1494
- H: CC(=S)OCS(C)=O; CC(=S)O[CH-]S(C)=O; 1511
- methyl: CCC(=S)OCS(C)=O; CCC(=S)O[CH-]S(C)=O; 1509
- isopropyl: CC(C)CC(=S)OCS(C)=O; CC(C)CC(=S)O[CH-]S(C)=O; 1505
- fluoromethyl: CS(=O)COC(=S)CCF; CS(=O)[CH-]OC(=S)CCF; 1491
- carboxy: CS(=O)COC(=S)CC(=O)O; CS(=O)[CH-]OC(=S)CC(=O)O; 1471